## Electron affinities of radicals, calculated (isolated molecules, 298.15 K, machine-learned potential, ±1.8 kJ/mol)

radical,anion,electron affinity (kJ/mol)
[CH2]S(=O)(=O)PC,[CH2-]S(=O)(=O)PC,242
[CH2]S(=O)PC,[CH2-]S(=O)PC,181
[CH2]S(=O)(=O)CP,[CH2-]S(=O)(=O)CP,231
CS(=O)(=O)[CH]P,CS(=O)(=O)[CH-]P,242
[CH2]S(=O)(=O)CPCCO,[CH2-]S(=O)(=O)CPCCO,244
CS(=O)(=O)[CH]PCCO,CS(=O)(=O)[CH-]PCCO,256
CS(=O)(=O)CPCC[O],CS(=O)(=O)CPCC[O-],275
[CH2]S(=O)(=O)PCCN,[CH2-]S(=O)(=O)PCCN,238